Enthalpies of isomers (calculated, isolated molecules, 298.15 K, ±0.6 kcal/mol):

**C12H14N2O**

isomer: ΔH relative to the lowest isomer listed (kcal/mol)
- CCc1c[nH]c2cc(NC(C)=O)ccc12: 0.0
- CC(=O)[C@](N)(C#N)Cc1ccc(C)cc1: 22.0
- CC(=O)[C@](N)(C#N)CCc1ccccc1: 24.6
- CN(C)[C@H](C=O)Cc1ccc(C#N)cc1: 41.5
- N#C[C@H]1CN(Cc2ccccc2)CCO1: 42.7
- C=C[C@H](N/C=C\C(C)=O)c1ccncc1: 43.5
- O=C1N[C@H](C2CCC2)[C@H]1c1ccncc1: 44.8
- COc1ccc(CN(C)/C=C/C#N)cc1: 50.0
- CC(=O)[C@H]1CCC[C@@H]1C#Cc1c[nH]cn1: 54.2
- CN(C)c1cc(Cc2ccccc2)on1: 56.1
- C#Cc1cccc(C(=O)NCN(C)C)c1: 56.8
- C(#C[C@H]1Cc2nc[nH]c21)[C@@H]1CCCOC1: 108.4

**C11H12O3**

- CC(=O)c1cccc(CCC(=O)O)c1: 0.0
- CC(=O)CCc1cccc(C(=O)O)c1: 0.1
- CC(=O)Cc1cccc(CC(=O)O)c1: 2.7
- CC(=O)Cc1cccc(OC(C)=O)c1: 11.6
- COC(=O)CCc1cccc(C=O)c1: 15.9
- CC(=O)Oc1cccc(CCC=O)c1: 18.2
- CC(=O)COc1cccc(C(C)=O)c1: 27.7
- C=Cc1cccc(OCOC(C)=O)c1: 30.3
- O=C(O)Cc1cccc(C[C@H]2CO2)c1: 32.3
- C=CCOc1cccc(C(=O)OC)c1: 37.1
- C=CCOc1cccc(OC(C)=O)c1: 38.0
- CC(=O)Oc1cccc(C[C@H]2CO2)c1: 41.1

**C4H5BrN2O2**

- N#CCOC(=O)NCBr: 0.0
- NC(=O)/C=N/C(=O)CBr: 0.6
- N#CCNC(=O)OCBr: 0.7
- N#CCOC(=O)[C@H](N)Br: 7.0
- N#C[C@H](N)C(=O)OCBr: 11.5
- N#CC[C@H](NBr)C(=O)O: 16.2
- [N-]=[N+]=CCC(=O)OCBr: 39.5
- N#C[C@H](Br)CC[N+](=O)[O-]: 70.4

**C6H7FO4**

- O=C(O)CC(=O)CCC(=O)F: 0.0
- O=C(O)CC(=O)/C=C(\O)CF: 17.1
- O=C(O)C/C=C\C(=O)OCF: 17.5
- O=C(O)CC(=O)C(=O)CCF: 20.7
- COC(=O)CC(=O)C(=O)CF: 35.0